# Reaction energies (computed, gas phase, 298.15 K, machine-learned potential, ±0.7 kcal/mol)

reaction: ΔH (kcal/mol)
- NC(=O)c1ccc(S)o1 + ClCl → NC(=O)c1cc(Cl)c(S)o1 + Cl: -26.8
- FN1CCOC(C2CC2)C1 + ClCl → FN1CCOC(C2CC2Cl)C1 + Cl: -28.1
- CC1CCC(F)C1=O + CO → COC1(O)C(C)CCC1F: -11.9
- CS(=O)(=O)C1CC1OC(F)(F)F + ClCl → O=S(=O)(CCl)C1CC1OC(F)(F)F + Cl: -22.4
- CN(C)c1cccc(S(C)(=O)=O)n1 + ClCl → CN(C)c1cccc(S(=O)(=O)CCl)n1 + Cl: -23.6
- COP(=O)(OC)OC1CCCC1Br + ClCl → COP(=O)(OC)OC1C(Cl)CCC1Br + Cl: -28.9